## Computed reaction enthalpies from bond strengths (gas phase, 298.15 K, bond dissociation enthalpies in kcal/mol, ±0.6 kcal/mol)

CC#CCCCCc1ccccc1 + ClCl (chlorine) -> CC#CC(Cl)CCCc1ccccc1 + Cl (hydrogen chloride)
Broken: C-H in CC#CCCCCc1ccccc1 88.1, Cl-Cl in ClCl (chlorine) 57.8
Formed: C-Cl in CC#CC(Cl)CCCc1ccccc1 71.1, H-Cl in Cl (hydrogen chloride) 103.0
ΔH = 145.9 - 174.1 = -28.2 kcal/mol